## Enthalpies of isomers, computed (gas phase, 298.15 K)

### C6H9NO (±0.008 eV)

isomer: relative enthalpy (eV)
C=C[C@H]1C(=O)N[C@@H]1C: 0.000
C=C[C@H]1C(=O)N[C@H]1C: 0.018

### C13H11N (±0.01 eV)

C#CC/C=C/Cc1ccc(C#N)cc1: 0.000
C#CC/C=C\Cc1ccc(C#N)cc1: 0.065

### C14H19N3S (±0.012 eV)

C(#Cn1cnnc1)[C@H]1CC[C@@H]2CCSCC[C@H]2C1: 0.000
C(#Cn1cnnc1)[C@H]1CC[C@@H]2CCSCC[C@@H]2C1: 0.042
C(#Cn1cnnc1)[C@H]1CC[C@H]2CCSCC[C@H]2C1: 0.080
C(#Cn1cnnc1)[C@H]1CC[C@H]2CCSCC[C@@H]2C1: 0.150

### C12H13NO2 (±0.011 eV)

C=C/C=C(/C(=O)CO)c1ccc(N)cc1: 0.000
C=C/C=C(\C(=O)CO)c1ccc(N)cc1: 0.085

### C5H7ClO2 (±0.016 eV)

CC(=O)CCC(=O)Cl: 0.000
C/C(=C\CCl)C(=O)O: 0.157
O=CCCC(=O)CCl: 0.636
CC(=O)OC/C=C/Cl: 0.638
CC(=O)C/C(O)=C/Cl: 0.752
C=CO[C@H](Cl)/C=C\O: 1.814
CC#CC(O)(O)CCl: 1.837
O=C[C@H](Cl)C[C@@H]1CO1: 1.849

### C5H10FNOS (±0.018 eV)

CC(=O)NCSCCF: 0.000
CSCNC(=O)CCF: 0.001
NCCC(=O)SCCF: 0.308
CSCN(C)C(=O)CF: 0.488
CSCOC(=N)CCF: 0.817
CN(C)CC(=O)SCF: 0.929
CSN1CCO[C@H](F)C1: 1.131
CN(C)CC(=S)OCF: 1.410